Conformers (computed, isolated molecules, atoms numbered as in the SMILES, hydrogens last, machine-learned potential, ±0.004 eV)

O=C(O)CC#CCC(F)(F)F:

conformer: shape | energy above the lowest (eV)
1: O1-C2-O3-H12 0°; O1-C2-C4-C5 -1°; C6-C7-C8-F9 180° | 0.000
2: O1-C2-O3-H12 0°; O1-C2-C4-C5 1°; C6-C7-C8-F9 -61° | 0.001
3: O1-C2-O3-H12 0°; O1-C2-C4-C5 -1°; C6-C7-C8-F9 -180° | 0.003
4: O1-C2-O3-H12 0°; O1-C2-C4-C5 130°; C6-C7-C8-F9 -61° | 0.026
5: O1-C2-O3-H12 -1°; O1-C2-C4-C5 137°; C6-C7-C8-F9 180° | 0.028

O=C(O)CC#CCO:

1: O1-C2-O3-H9 0°; O1-C2-C4-C5 -1°; C6-C7-O8-H14 -48° | 0.000
2: O1-C2-O3-H9 0°; O1-C2-C4-C5 -1°; C6-C7-O8-H14 -52° | 0.007
3: O1-C2-O3-H9 0°; O1-C2-C4-C5 -2°; C6-C7-O8-H14 -53° | 0.012
4: O1-C2-O3-H9 0°; O1-C2-C4-C5 -136°; C6-C7-O8-H14 50° | 0.029
5: O1-C2-O3-H9 -179°; O1-C2-C4-C5 174°; C6-C7-O8-H14 -62° | 0.080

O=C(O)CC#CC[N+](=O)[O-]:

1: O1-C2-O3-H11 0°; O1-C2-C4-C5 -2°; C6-C7-N8-O9 0° | 0.000
2: O1-C2-O3-H11 0°; O1-C2-C4-C5 -2°; C6-C7-N8-O9 179° | 0.003
3: O1-C2-O3-H11 0°; O1-C2-C4-C5 -1°; C6-C7-N8-O9 -95° | 0.017
4: O1-C2-O3-H11 1°; O1-C2-C4-C5 -122°; C6-C7-N8-O9 91° | 0.047
5: O1-C2-O3-H11 0°; O1-C2-C4-C5 143°; C6-C7-N8-O9 -88° | 0.047

O=CCC#CCC(F)(F)F:

1: O1-C2-C3-C4 -137°; C5-C6-C7-F8 -180° | 0.000
2: O1-C2-C3-C4 -134°; C5-C6-C7-F8 -180° | 0.006

O=CCC#CCO:

1: O1-C2-C3-C4 -137°; C5-C6-O7-H13 -52° | 0.000
2: O1-C2-C3-C4 -135°; C5-C6-O7-H13 52° | 0.002
3: O1-C2-C3-C4 0°; C5-C6-O7-H13 49° | 0.015
4: O1-C2-C3-C4 -141°; C5-C6-O7-H13 179° | 0.063
5: O1-C2-C3-C4 137°; C5-C6-O7-H13 178° | 0.065

O=CCC#CCc1ccccc1:

1: O1-C2-C3-C4 -140°; C5-C6-C7-C8 -91° | 0.000
2: O1-C2-C3-C4 -136°; C5-C6-C7-C8 90° | 0.003
3: O1-C2-C3-C4 -141°; C5-C6-C7-C8 -96° | 0.006
4: O1-C2-C3-C4 -137°; C5-C6-C7-C8 -87° | 0.007
5: O1-C2-C3-C4 -141°; C5-C6-C7-C8 -90° | 0.008